**Reaction enthalpies from bond strengths, calculated (gas phase, 298.15 K, bond dissociation enthalpies in kcal/mol, machine-learned potential, ±0.6 kcal/mol)**

CCc1ccc([N+](=O)[O-])nn1 + hydrogen chloride (Cl) -> chloromethane (CCl) + Cc1ccc([N+](=O)[O-])nn1
Broken: C-C in CCc1ccc([N+](=O)[O-])nn1 79.7, Cl-H in hydrogen chloride (Cl) 103.0
Formed: C-Cl in chloromethane (CCl) 83.6, C-H in Cc1ccc([N+](=O)[O-])nn1 91.8
ΔH = 182.7 - 175.4 = 7.3 kcal/mol

COC(=O)C1CC(C(C)C)CO1 + chloromethane (CCl) -> methyl acetate (COC(C)=O) + CC(C)C1COC(Cl)C1
Broken: C-C in COC(=O)C1CC(C(C)C)CO1 86.8, C-Cl in chloromethane (CCl) 83.6
Formed: C-C in methyl acetate (COC(C)=O) 94.5, C-Cl in CC(C)C1COC(Cl)C1 83.9
ΔH = 170.4 - 178.4 = -8.0 kcal/mol